# Vibrations (calculated, isolated molecules, harmonic)

## CCOc1cnc(NC2CCC2)c(NO)c1NO, C11H18N4O3

Frequencies (harmonic, cm-1): 32, 34, 46, 57, 81, 94, 101, 123, 137, 154, 173, 222, 246, 254, 275, 302, 320, 341, 366, 388, 407, 422, 439, 462, 513, 531, 572, 616, 629, 670, 687, 733, 776, 785, 790, 811, 836, 853, 871, 895, 915, 924, 931, 954, 990, 1016, 1032, 1065, 1075, 1124, 1135, 1141, 1160, 1190, 1195, 1219, 1241, 1250, 1258, 1266, 1274, 1282, 1295, 1311, 1328, 1346, 1374, 1391, 1395, 1406, 1432, 1452, 1481, 1485, 1491, 1494, 1495, 1510, 1517, 1532, 1543, 1552, 1634, 1666, 3017, 3048, 3052, 3057, 3061, 3073, 3100, 3121, 3128, 3134, 3139, 3140, 3198, 3513, 3536, 3616, 3704, 3805
Zero-point energy: 8.198 eV
Entropy at 298.15 K (vibrations below 60 cm^-1 counted as 60): 581.6 J/(mol K)
Rotational constants (GHz): 0.647, 0.239, 0.182

## CCOc1cnc(NS(=O)(=O)[C@H]2CNCO2)cn1, C9H14N4O4S

Frequencies (harmonic, cm-1): 16, 28, 42, 61, 93, 106, 111, 128, 170, 177, 237, 256, 270, 281, 303, 326, 362, 394, 416, 438, 463, 525, 543, 578, 612, 643, 668, 704, 748, 786, 793, 820, 825, 878, 890, 908, 922, 938, 946, 951, 963, 986, 1004, 1041, 1081, 1087, 1136, 1141, 1160, 1187, 1191, 1198, 1212, 1267, 1271, 1302, 1305, 1308, 1330, 1336, 1352, 1354, 1390, 1402, 1414, 1430, 1459, 1495, 1499, 1508, 1508, 1514, 1531, 1539, 1595, 1643, 3053, 3059, 3063, 3069, 3086, 3102, 3134, 3141, 3148, 3152, 3198, 3227, 3520, 3545
Zero-point energy: 6.881 eV
Entropy at 298.15 K (vibrations below 60 cm^-1 counted as 60): 554.2 J/(mol K)
Rotational constants (GHz): 0.960, 0.173, 0.166

## CCOc1cnc(S)o1, C5H7NO2S

Frequencies (harmonic, cm-1): 60, 90, 125, 186, 203, 250, 253, 338, 343, 461, 542, 661, 696, 734, 762, 831, 913, 928, 966, 1025, 1101, 1130, 1148, 1192, 1218, 1291, 1311, 1358, 1410, 1442, 1494, 1511, 1532, 1574, 1671, 2726, 3029, 3057, 3073, 3138, 3146, 3294
Zero-point energy: 3.237 eV
Entropy at 298.15 K (vibrations below 60 cm^-1 counted as 60): 398.7 J/(mol K)
Rotational constants (GHz): 5.449, 0.619, 0.560

## CCOc1cnc(SCO)cn1, C7H10N2O2S

Frequencies (harmonic, cm-1): 38, 54, 102, 110, 121, 151, 202, 257, 276, 319, 355, 412, 424, 431, 517, 545, 623, 650, 696, 724, 778, 820, 860, 913, 924, 939, 946, 1038, 1079, 1090, 1141, 1162, 1187, 1194, 1224, 1299, 1305, 1333, 1334, 1368, 1407, 1434, 1446, 1478, 1493, 1495, 1508, 1529, 1571, 1624, 3050, 3053, 3058, 3102, 3134, 3136, 3141, 3186, 3198, 3728
Zero-point energy: 4.694 eV
Entropy at 298.15 K (vibrations below 60 cm^-1 counted as 60): 456.4 J/(mol K)
Rotational constants (GHz): 2.704, 0.350, 0.315

## CCOc1cnc([N+](=O)[O-])cc1C, C8H10N2O3

Frequencies (harmonic, cm-1): 32, 50, 117, 125, 128, 144, 195, 213, 255, 289, 309, 350, 402, 450, 485, 534, 575, 581, 672, 722, 786, 795, 829, 838, 913, 919, 932, 955, 1019, 1067, 1085, 1124, 1148, 1188, 1227, 1294, 1314, 1319, 1330, 1381, 1404, 1408, 1428, 1438, 1485, 1492, 1495, 1510, 1522, 1537, 1601, 1626, 1653, 3026, 3050, 3056, 3073, 3116, 3138, 3143, 3145, 3210, 3233
Zero-point energy: 4.890 eV
Entropy at 298.15 K (vibrations below 60 cm^-1 counted as 60): 461.4 J/(mol K)
Rotational constants (GHz): 1.973, 0.413, 0.343

## CCOc1cnc2ccccc2c1C(=O)Cc1ccns1, C16H14N2O2S

Frequencies (harmonic, cm-1): 19, 27, 45, 51, 80, 97, 111, 126, 143, 169, 180, 229, 259, 269, 310, 321, 333, 356, 395, 431, 480, 492, 515, 534, 539, 556, 603, 612, 630, 661, 684, 718, 742, 764, 777, 781, 807, 825, 838, 839, 852, 880, 887, 919, 925, 930, 979, 981, 1002, 1031, 1049, 1059, 1101, 1127, 1147, 1150, 1170, 1187, 1199, 1227, 1246, 1270, 1279, 1309, 1312, 1315, 1340, 1348, 1390, 1408, 1416, 1436, 1451, 1460, 1464, 1495, 1500, 1509, 1529, 1545, 1563, 1612, 1627, 1661, 1749, 3027, 3051, 3072, 3076, 3126, 3134, 3139, 3186, 3191, 3199, 3203, 3212, 3222, 3223
Zero-point energy: 7.343 eV
Entropy at 298.15 K (vibrations below 60 cm^-1 counted as 60): 576.7 J/(mol K)
Rotational constants (GHz): 0.409, 0.248, 0.215